# Calculated geometry and vibrations of CC(C)/C=C/S, C5H10S (gas phase, Å, at the energy minimum)

16
CC(C)/C=C/S C5H10S
C 1.86 0.18 0.78
S 2.85 0.06 2.22
H -1.54 -1.58 -0.24
C 0.55 -0.04 0.67
C -0.84 -1.24 -1.01
H -0.85 2.14 -0.24
C -0.21 0.09 -0.62
H -1.40 -1.15 -1.94
H 0.49 0.39 -1.40
H 2.45 0.49 -0.08
H -0.08 -2.01 -1.14
H 1.87 -0.32 3.05
C -1.29 1.17 -0.49
H -1.99 0.91 0.31
H -1.85 1.27 -1.41
H -0.02 -0.35 1.54

Harmonic vibrations (cm^-1): 77, 143, 171, 229, 250, 268, 297, 408, 426, 455, 784, 806, 852, 930, 958, 959, 974, 975, 1136, 1170, 1205, 1270, 1316, 1344, 1369, 1401, 1419, 1494, 1496, 1508, 1516, 1675, 2706, 3028, 3030, 3035, 3100, 3106, 3118, 3120, 3124, 3167
Zero-point energy: 85.5 kcal/mol
Entropy at 298.15 K (vibrations below 60 cm^-1 counted as 60): 367.0 J/(mol K)
Rotational constants (GHz): 7.175, 1.123, 1.038